**Molecules in contact (calculated, isolated molecules, best geometry found, against the relaxed molecules far apart, machine-learned potential, ±0.4 kJ/mol)**

pair                                                   energy gained on contact (kJ/mol)  closest contact
Clc1ccn[nH]1 with CC (ethane)                          10.3                               H···H 2.70 Å
CB(C)CCF with CN(C)C (trimethylamine)                  13.2                               H···N 2.42 Å
CO (methanol) with C#C (acetylene)                     14.4                               O···H 2.14 Å
CCC(C)(C)N with CN (methylamine)                       16.5                               H···N 2.29 Å
FC(F)F (fluoroform) with NO (hydroxylamine)            17.9                               F···H 2.15 Å
CSSC[SiH3] with C=O (formaldehyde)                     18.5                               H···O 2.50 Å
OCC(F)(F)F with CC#N (acetonitrile)                    29.9                               H···N 1.99 Å
CNC (dimethylamine) with CS(C)=O (dimethyl sulfoxide)  31.3                               H···O 2.07 Å
NC[C@@H]1CCO1 with c1cnc[nH]1                          35.0                               N···H 1.96 Å
FCO[SiH3] with CN(C)C (trimethylamine)                 35.1                               Si···N 2.29 Å
O[C@@H]1C=COC1 with Oc1ccccc1 (phenol)                 35.4                               O···H 1.94 Å
COC/N=C/Cl with CC(=O)O (acetic acid)                  40.8                               O···H 1.75 Å